Vibrations, computed (isolated molecules, harmonic)

O=[N+]([O-])CN/C=C/n1ncc2c1C[C@@H](Br)O2, C8H9BrN4O3:

Harmonic vibrations (cm^-1): 19, 35, 43, 49, 70, 109, 154, 188, 214, 262, 274, 306, 337, 363, 394, 460, 517, 542, 567, 593, 597, 641, 659, 681, 743, 756, 799, 804, 843, 876, 881, 944, 950, 971, 1025, 1029, 1064, 1099, 1128, 1164, 1217, 1237, 1254, 1274, 1294, 1323, 1333, 1349, 1362, 1376, 1381, 1403, 1480, 1488, 1494, 1538, 1577, 1624, 1626, 1750, 3040, 3106, 3136, 3176, 3180, 3214, 3226, 3278, 3624
Zero-point energy: 4.991 eV
Entropy at 298.15 K (vibrations below 60 cm^-1 counted as 60): 518.6 J/(mol K)
Rotational constants (GHz): 0.774, 0.174, 0.156

C=CCC/C(CF)=N\O, C6H10FNO:

Harmonic vibrations (cm^-1): 42, 71, 81, 120, 178, 221, 296, 333, 359, 407, 438, 450, 576, 642, 724, 782, 859, 936, 942, 964, 971, 1022, 1038, 1041, 1070, 1128, 1218, 1245, 1264, 1299, 1322, 1351, 1378, 1388, 1436, 1459, 1491, 1499, 1510, 1694, 1711, 3042, 3063, 3070, 3102, 3119, 3135, 3142, 3146, 3236, 3843
Zero-point energy: 4.268 eV
Entropy at 298.15 K (vibrations below 60 cm^-1 counted as 60): 413.9 J/(mol K)
Rotational constants (GHz): 1.678, 1.268, 0.920